Conformers (calculated, gas phase, atoms numbered as in the SMILES, hydrogens last, ±0.004 eV)

C=CC[C@](O)(C#N)C[Si](C)(C)C:

{"conformer": "1", "shape": "C1-C2-C3-C4 -105°; C2-C3-C4-O5 58°; C3-C4-O5-H18 -44°; C3-C4-C8-Si9 -180°; C4-C8-Si9-C10 51°", "energy_above_the_lowest_ev": 0.000}
{"conformer": "2", "shape": "C1-C2-C3-C4 -107°; C2-C3-C4-O5 57°; C3-C4-O5-H18 -46°; C3-C4-C8-Si9 54°; C4-C8-Si9-C10 163°", "energy_above_the_lowest_ev": 0.022}
{"conformer": "3", "shape": "C1-C2-C3-C4 -106°; C2-C3-C4-O5 62°; C3-C4-O5-H18 -48°; C3-C4-C8-Si9 -57°; C4-C8-Si9-C10 -162°", "energy_above_the_lowest_ev": 0.037}
{"conformer": "4", "shape": "C1-C2-C3-C4 -129°; C2-C3-C4-O5 -63°; C3-C4-O5-H18 -59°; C3-C4-C8-Si9 74°; C4-C8-Si9-C10 -42°", "energy_above_the_lowest_ev": 0.090}
{"conformer": "5", "shape": "C1-C2-C3-C4 -124°; C2-C3-C4-O5 -61°; C3-C4-O5-H18 -58°; C3-C4-C8-Si9 175°; C4-C8-Si9-C10 166°", "energy_above_the_lowest_ev": 0.102}

C=C[C@H](C[C@@H](C=C)S(C)(=O)=O)C(C)=O:

{"conformer": "1", "shape": "C1-C2-C3-C4 -122°; C2-C3-C4-C5 -172°; C3-C4-C5-C6 -180°; C4-C5-C6-C7 58°; C4-C5-S8-C9 -171°", "energy_above_the_lowest_ev": 0.000}
{"conformer": "2", "shape": "C1-C2-C3-C4 -124°; C2-C3-C4-C5 65°; C3-C4-C5-C6 67°; C4-C5-C6-C7 -121°; C4-C5-S8-C9 175°", "energy_above_the_lowest_ev": 0.020}
{"conformer": "3", "shape": "C1-C2-C3-C4 -126°; C2-C3-C4-C5 151°; C3-C4-C5-C6 -60°; C4-C5-C6-C7 -116°; C4-C5-S8-C9 58°", "energy_above_the_lowest_ev": 0.034}
{"conformer": "4", "shape": "C1-C2-C3-C4 -126°; C2-C3-C4-C5 164°; C3-C4-C5-C6 64°; C4-C5-C6-C7 -124°; C4-C5-S8-C9 176°", "energy_above_the_lowest_ev": 0.036}
{"conformer": "5", "shape": "C1-C2-C3-C4 -117°; C2-C3-C4-C5 64°; C3-C4-C5-C6 66°; C4-C5-C6-C7 -123°; C4-C5-S8-C9 174°", "energy_above_the_lowest_ev": 0.036}

Cc1cc(O)cc(OC(F)(F)F)c1:

{"conformer": "1", "shape": "C3-C4-O5-H18 -179°; C6-C7-O8-C9 -85°; C7-O8-C9-F10 -177°", "energy_above_the_lowest_ev": 0.000}
{"conformer": "2", "shape": "C3-C4-O5-H18 1°; C6-C7-O8-C9 -1°; C7-O8-C9-F10 61°", "energy_above_the_lowest_ev": 0.012}

O=C1OC[C@H](B(O)O)[C@@H]1C1CC1:

{"conformer": "1", "shape": "C4-C5-B6-O7 -19°; C5-B6-O7-H16 -179°; C5-B6-O8-H17 -2°; C5-C9-C10-C11 165°", "energy_above_the_lowest_ev": 0.000}
{"conformer": "2", "shape": "C4-C5-B6-O7 122°; C5-B6-O7-H16 -179°; C5-B6-O8-H17 -7°; C5-C9-C10-C11 -153°", "energy_above_the_lowest_ev": 0.010}
{"conformer": "3", "shape": "C4-C5-B6-O7 163°; C5-B6-O7-H16 178°; C5-B6-O8-H17 -1°; C5-C9-C10-C11 92°", "energy_above_the_lowest_ev": 0.041}
{"conformer": "4", "shape": "C4-C5-B6-O7 163°; C5-B6-O7-H16 178°; C5-B6-O8-H17 -179°; C5-C9-C10-C11 94°", "energy_above_the_lowest_ev": 0.088}
{"conformer": "5", "shape": "C4-C5-B6-O7 1°; C5-B6-O7-H16 179°; C5-B6-O8-H17 -179°; C5-C9-C10-C11 -84°", "energy_above_the_lowest_ev": 0.101}

NC(=O)c1cc2ccc(N)cc2o1:

{"conformer": "1", "shape": "H14-N1-C2-O3 -178°; N1-C2-C4-C5 180°; C8-C9-N10-H19 -157°", "energy_above_the_lowest_ev": 0.000}
{"conformer": "2", "shape": "H14-N1-C2-O3 10°; N1-C2-C4-C5 -12°; C8-C9-N10-H19 -28°", "energy_above_the_lowest_ev": 0.157}

COC(=O)c1ccc(NCc2nccnc2C(C)(C)C)cc1:

{"conformer": "1", "shape": "C1-O2-C3-O4 0°; O2-C3-C5-C6 -180°; C7-C8-N9-C10 15°; C8-N9-C10-C11 170°; N9-C10-C11-N12 -25°", "energy_above_the_lowest_ev": 0.000}
{"conformer": "2", "shape": "C1-O2-C3-O4 0°; O2-C3-C5-C6 -1°; C7-C8-N9-C10 -16°; C8-N9-C10-C11 -168°; N9-C10-C11-N12 22°", "energy_above_the_lowest_ev": 0.000}
{"conformer": "3", "shape": "C1-O2-C3-O4 0°; O2-C3-C5-C6 178°; C7-C8-N9-C10 -20°; C8-N9-C10-C11 -64°; N9-C10-C11-N12 -29°", "energy_above_the_lowest_ev": 0.050}